Geometry (calculated, gas phase, Å, at the energy minimum):

**N#CCC[C@@H](Br)CC=O, C6H8BrNO**

Rotational constants (GHz): 1.602, 0.728, 0.588

17
N#CCC[C@@H](Br)CC=O C6H8BrNO
H -0.9467 -1.2339 1.6685
H -1.4544 0.2830 -0.7196
H 1.5043 -1.5044 0.9595
H 1.2417 -1.0114 -1.3930
H 0.2691 -0.5548 2.7376
C -0.5422 0.1756 -1.3066
C 0.3854 -0.8822 -0.7382
H 1.5447 0.2258 0.6500
C -0.1817 -0.4613 1.7507
C 0.8938 -0.6484 0.6773
H -0.8664 -0.1171 -2.3090
H -0.5656 2.3564 -1.6902
C -0.8291 0.8495 1.6838
Br -0.5440 -2.6090 -0.8198
O 1.3000 1.7145 -1.3079
N -1.3233 1.8912 1.5951
C 0.1143 1.5266 -1.4381

**C[Si](C)(CS)[C@@]1(/C=N/O)CC[C@H]2SCC[C@@H]2C1, C12H23NOS2Si**

Rotational constants (GHz): 0.496, 0.228, 0.205

40
C[Si](C)(CS)[C@@]1(/C=N/O)CC[C@H]2SCC[C@@H]2C1 C12H23NOS2Si
H -0.2150 -0.6288 -3.5764
C -0.9020 0.1381 -3.2162
C -0.7466 -0.2863 1.9661
S -2.4378 -0.6322 -2.6385
C 0.5937 -0.9509 2.2343
C 1.7374 -0.0424 1.7945
C -1.1241 2.5968 -1.4041
H -1.4044 -0.2304 4.7441
H 2.0397 2.4820 -1.9654
C -1.0009 -0.2273 0.4604
H -1.6224 -1.9855 4.7515
H 0.1509 -1.9795 -1.2701
H -1.7592 0.5320 0.2589
O 2.3512 -2.6818 -1.6038
H -1.1599 3.3061 -2.2329
C 1.5649 1.7339 -2.6007
H -2.1477 2.2930 -1.1860
S 0.5927 -1.3716 4.0097
N 2.1061 -1.4389 -0.9854
H 3.3079 -2.7451 -1.5653
H 0.6347 -1.8874 1.6723
C 1.3388 0.7692 0.5436
H -0.7310 3.1245 -0.5339
C -1.2147 -1.1483 4.1905
H 2.6262 -0.6352 1.5858
C 0.8507 -1.2319 -0.8944
H -0.6927 0.7321 2.3694
H 1.3938 2.1883 -3.5780
C 0.3045 0.0498 -0.3464
C -1.7742 -1.0604 2.7741
H 1.9812 0.6459 2.6048
H 2.2346 0.9984 -0.0318
H -1.1225 0.8149 -4.0434
H -2.8168 -1.1869 -3.7957
H -1.4273 -1.1778 0.1304
H -2.7573 -0.5873 2.7653
Si -0.0461 1.1456 -1.8694
H 2.2629 0.9052 -2.7261
H -1.8765 -2.0633 2.3525
H 0.9069 1.7237 0.8557

**C[Si](C)(CS)[C@@]1(/C=N/O)CC[C@H]2SCC[C@H]2C1, C12H23NOS2Si**

Rotational constants (GHz): 0.618, 0.190, 0.179

40
C[Si](C)(CS)[C@@]1(/C=N/O)CC[C@H]2SCC[C@H]2C1 C12H23NOS2Si
H 0.7109 -1.4086 -0.7316
H -0.6410 2.3115 0.8768
H -4.0132 1.0608 -1.5932
H -2.6326 2.1493 -1.7095
C 3.7661 -0.8663 2.2711
C 0.5150 1.0412 2.1951
H -1.3125 -0.0219 -3.3152
H 0.3062 0.1416 2.7784
H -2.1579 -2.3481 0.1185
H 2.6369 -0.2188 -0.1215
H 2.0781 1.7596 0.9163
H 0.0442 -1.3809 0.8931
H -3.7416 -1.6055 -0.1269
C -3.0855 1.3615 -1.1054
H 1.8245 -1.7759 2.3623
H 0.5109 1.8732 2.8996
C 1.9542 -0.3973 0.7102
H -3.4148 -2.3873 -2.4185
H -2.7244 -1.0840 1.2088
H -1.5332 0.9721 1.5531
H 2.2964 1.4595 -3.4367
O 1.6151 1.8930 -2.9185
C 1.8832 0.8923 1.5493
H 4.6016 -0.7864 1.5772
H 2.8147 -2.3716 1.0253
H -3.3363 1.7850 -0.1323
Si -1.9493 -0.1067 -0.9376
C 0.5772 -0.7801 0.1505
C -0.5667 1.2503 1.1248
H 4.0911 -1.4125 3.1537
S -3.0991 -1.5435 -3.4069
N 1.2416 0.8864 -2.0058
C -0.2884 0.4484 -0.1770
C 2.5510 -1.4824 1.6006
C -2.7100 -1.4084 0.1672
H 0.0182 2.3601 -1.2944
S 3.2260 0.7929 2.7843
C 0.3572 1.3278 -1.1999
C -1.6120 -0.8258 -2.6403
H -0.8018 -1.5544 -2.6450

**C[Si](C)(CS)[C@@]1(/C=N\O)CC[C@H]2SCC[C@@H]2C1, C12H23NOS2Si**

Rotational constants (GHz): 0.508, 0.247, 0.214

40
C[Si](C)(CS)[C@@]1(/C=N\O)CC[C@H]2SCC[C@@H]2C1 C12H23NOS2Si
H 0.6469 -2.2241 1.2011
H -1.1578 1.5343 -2.2978
H 0.7950 -2.7379 -2.1124
S 0.3233 -0.8921 -3.5849
C -1.6958 1.0986 -1.4612
H -3.1102 -2.0052 -0.7771
H 3.4519 1.1855 -0.2050
H 2.7129 2.6194 0.5129
H -4.6018 0.7616 -0.8795
O -3.7016 0.6005 -0.5890
C 0.5274 1.2075 -0.5051
N -2.9597 1.1934 -1.6267
C 3.4784 1.2123 1.9696
C 2.8324 1.5389 0.6206
C 1.4607 0.8858 0.6444
S 2.1217 1.1316 3.2018
C -0.8496 0.5034 -0.3622
H 1.4603 -1.2186 -4.2106
H -0.2876 -3.4908 0.4061
C 0.6834 -1.6603 -1.9824
H -0.2241 -0.4597 2.3568
H 0.9774 0.9552 -1.4679
H -1.0857 -2.3722 1.5042
H 3.9736 0.2435 1.9407
C -2.2879 -2.0523 -1.4898
H 1.6035 -0.1998 0.7141
C -1.4410 0.7881 1.0458
C -0.4599 0.5936 2.2092
H 1.6200 -1.2673 -1.5846
H -1.7890 1.8260 1.0545
H 0.6042 2.4154 1.8581
H -2.1288 -3.0972 -1.7643
H 4.2008 1.9638 2.2770
H -2.3245 0.1777 1.2179
C 0.8255 1.3469 1.9446
H -2.5878 -1.5078 -2.3842
H -0.9356 0.9443 3.1264
C -0.3129 -2.4506 0.7386
Si -0.7178 -1.3832 -0.7440
H 0.3599 2.2917 -0.5157

**C[C@@H](c1cc(O)c([Si](C)(C)CN)c(/C=N/O)c1)[C@@H]1NCCCO1, C16H27N3O3Si**

Rotational constants (GHz): 0.370, 0.141, 0.119

50
C[C@@H](c1cc(O)c([Si](C)(C)CN)c(/C=N/O)c1)[C@@H]1NCCCO1 C16H27N3O3Si
N -0.9521 -2.4750 -2.1278
H 1.4481 -3.4624 -2.1901
H -0.3390 4.1484 1.0436
H 0.1320 1.4249 3.4953
H 3.3747 -0.4582 -4.4426
H -1.3941 0.8343 5.3383
C -1.2854 0.4835 -0.2331
H 2.9188 -2.7263 -1.5706
N -0.6428 0.7936 3.3423
C -1.4511 -1.3659 -1.7452
H -2.5241 -1.2016 -1.8139
C 1.4439 0.7632 -0.6189
O -2.7663 0.5838 2.3983
C 0.5012 -1.0784 -4.3934
H -2.2979 2.5857 1.0494
H 1.1309 -1.0911 -5.2852
H -3.7257 0.6002 4.2212
C 3.1233 -0.1200 -3.4309
H -0.1018 -0.1692 -4.4276
H 0.3009 3.3551 2.4731
C -0.6154 3.5658 1.9203
H -2.5250 -1.3284 5.1484
N 4.2434 -0.2826 -2.4848
H 1.3564 2.2741 0.8612
C 0.7594 1.5568 0.3167
H -1.7459 -1.6323 3.5844
Si 1.5878 -1.0842 -2.8665
H 2.8913 0.9448 -3.5009
H -1.2512 4.1818 2.5554
C 2.2561 -2.7789 -2.4370
O 2.7637 1.0422 -0.6712
C -1.0294 0.1249 4.5784
C -0.6006 1.4420 0.5164
H -4.0232 -0.7922 3.1639
C 0.7764 -0.1901 -1.4094
H -1.4728 -4.1174 -2.8483
O -1.9486 -3.3021 -2.6735
H 4.5078 -1.2554 -2.4113
H -2.3453 0.3412 -0.0733
H 5.0623 0.2302 -2.7826
C -1.3528 2.2942 1.5141
H -0.1754 -1.9273 -4.4424
H 3.3045 0.4393 -1.2346
C -1.7603 1.5030 2.7586
C -0.6145 -0.3273 -1.1390
C -2.1390 -0.8580 4.2428
C -3.2560 -0.1153 3.5328
H -2.2093 2.2090 3.4853
H 2.8235 -3.1928 -3.2744
H -0.1616 -0.3894 4.9881